Enthalpies of isomers, calculated (isolated molecules, 298.15 K, ±0.9 kJ/mol)

C7H7FOS

isomer                    ΔH relative to the lowest isomer listed (kJ/mol)
FC[C@@H]1O[C@@H]1c1cccs1  1.9
FC[C@@H]1O[C@H]1c1cccs1   0.0

C18H26N2O2

isomer                                                ΔH relative to the lowest isomer listed (kJ/mol)
C[C@@]12CCN[C@@H]1CC[C@H](CCCc1ccncc1)[C@H]2C(=O)O    0.0
C[C@@]12CCN[C@@H]1CC[C@@H](CCCc1ccncc1)[C@H]2C(=O)O   4.9
C[C@@]12CCN[C@@H]1CC[C@H](CCCc1ccncc1)[C@@H]2C(=O)O   17.1
C[C@@]12CCN[C@@H]1CC[C@@H](CCCc1ccncc1)[C@@H]2C(=O)O  3.8

C7H14O4S

isomer                          ΔH relative to the lowest isomer listed (kJ/mol)
CC[C@@H]1CCC[C@@H]1OS(=O)(=O)O  1.1
CC[C@@H]1CCC[C@H]1OS(=O)(=O)O   0.0